## Reaction enthalpies from bond strengths, calculated (gas phase, 298.15 K, bond dissociation enthalpies in kJ/mol, from a machine-learned potential, ±2 kJ/mol)

C=CCC(C)(C)Br + OO -> C=CCO + CC(C)(O)Br; broken C-C in C=CCC(C)(C)Br 307.5, O-O in OO 209.5; formed C-O in C=CCO 331.2, C-O in CC(C)(O)Br 406.6; ΔH 517.0 - 737.8 = -220.8 kJ/mol